Effects of one substituent, computed (gas phase, 298.15 K, ±0.5 kcal/mol)

**Bond dissociation enthalpy**

substituent,molecule,product,bond dissociation enthalpy (kcal/mol)
methylsulfonyl,CS(=O)(=O)CCCCS(C)(=O)=O,CS(=O)(=O)C[CH]CCS(C)(=O)=O + [H],95.7
vinyl,C=CCCCCS(C)(=O)=O,C=CCC[CH]CS(C)(=O)=O + [H],98.1
ethynyl,C#CCCCCS(C)(=O)=O,C#CCC[CH]CS(C)(=O)=O + [H],98.6
formyl,CS(=O)(=O)CCCCC=O,CS(=O)(=O)C[CH]CCC=O + [H],96.8
amino,CS(=O)(=O)CCCCN,CS(=O)(=O)C[CH]CCN + [H],94.8
acetyl,CC(=O)CCCCS(C)(=O)=O,CC(=O)CC[CH]CS(C)(=O)=O + [H],95.9
isopropyl,CC(C)CCCCS(C)(=O)=O,CC(C)CC[CH]CS(C)(=O)=O + [H],97.7
trifluoromethyl,CS(=O)(=O)CCCCC(F)(F)F,CS(=O)(=O)C[CH]CCC(F)(F)F + [H],98.3

substituent,molecule,product,bond dissociation enthalpy (kcal/mol)
methoxymethyl,COCCNC(=O)CN,COCCNC(=O)C[NH] + [H],99.7
ethynyl,C#CCNC(=O)CN,C#CCNC(=O)C[NH] + [H],99.8
fluoromethyl,NCC(=O)NCCF,[NH]CC(=O)NCCF + [H],99.9
methoxy,COCNC(=O)CN,COCNC(=O)C[NH] + [H],99.8
4-aminophenyl,NCC(=O)NCc1ccc(N)cc1,[NH]CC(=O)NCc1ccc(N)cc1 + [H],99.7
trifluoromethoxy,NCC(=O)NCOC(F)(F)F,[NH]CC(=O)NCOC(F)(F)F + [H],100.3
ethyl,CCCNC(=O)CN,CCCNC(=O)C[NH] + [H],99.6
trimethylsilyl,C[Si](C)(C)CNC(=O)CN,C[Si](C)(C)CNC(=O)C[NH] + [H],99.5

**Hydrogenation of the C=C bond with [H][H]**

substituent,molecule,product,reaction enthalpy (kcal/mol)
methoxymethyl,C=CC(=O)CCOC,CCC(=O)CCOC,-30.5
formyl,C=CC(=O)CC=O,CCC(=O)CC=O,-30.4
cyano,C=CC(=O)CC#N,CCC(=O)CC#N,-31.4
methylsulfonyl,C=CC(=O)CS(C)(=O)=O,CCC(=O)CS(C)(=O)=O,-31.5
acetamido,C=CC(=O)CNC(C)=O,CCC(=O)CNC(C)=O,-30.4
acetyl,C=CC(=O)CC(C)=O,CCC(=O)CC(C)=O,-30.4
2-furyl,C=CC(=O)Cc1ccco1,CCC(=O)Cc1ccco1,-31.1
2-hydroxyethyl,C=CC(=O)CCCO,CCC(=O)CCCO,-30.0